# Computed conformers (gas phase, atoms numbered as in the SMILES, hydrogens last, ±0.4 kJ/mol)

## NC[C@]12CCC[C@]13C[C@@H](CCc1ncc[nH]1)C[C@H]3N[C@@H](NO)C2

{"conformer": "1", "shape": "H24-N1-C2-C3 169°; N1-C2-C3-C4 40°; C8-C9-C10-C11 -179°; C9-C10-C11-C12 60°; C10-C11-C12-N13 59°; C2 on C3 axial; C4 on C3 equatorial; C6 on C7 axial; C8 on C7 equatorial; C17 on C18 equatorial; N21 on C20 equatorial", "delta_e_kj_per_mol": 0.00}
{"conformer": "2", "shape": "H24-N1-C2-C3 -63°; N1-C2-C3-C4 -65°; C8-C9-C10-C11 180°; C9-C10-C11-C12 59°; C10-C11-C12-N13 -99°; C2 on C3 axial; C4 on C3 equatorial; C6 on C7 axial; C8 on C7 equatorial; C17 on C18 equatorial; N21 on C20 equatorial", "delta_e_kj_per_mol": 0.29}
{"conformer": "3", "shape": "H24-N1-C2-C3 72°; N1-C2-C3-C4 178°; C8-C9-C10-C11 -172°; C9-C10-C11-C12 -70°; C10-C11-C12-N13 -57°; C2 on C3 axial; C4 on C3 equatorial; C6 on C7 axial; C8 on C7 equatorial; C17 on C18 equatorial; N21 on C20 equatorial", "delta_e_kj_per_mol": 2.37}
{"conformer": "4", "shape": "H24-N1-C2-C3 164°; N1-C2-C3-C4 -179°; C8-C9-C10-C11 -179°; C9-C10-C11-C12 58°; C10-C11-C12-N13 -104°; C2 on C3 axial; C4 on C3 equatorial; C6 on C7 axial; C8 on C7 equatorial; C17 on C18 equatorial; N21 on C20 equatorial", "delta_e_kj_per_mol": 5.26}
{"conformer": "5", "shape": "H24-N1-C2-C3 70°; N1-C2-C3-C4 -64°; C8-C9-C10-C11 -67°; C9-C10-C11-C12 -178°; C10-C11-C12-N13 123°; C2 on C3 axial; C4 on C3 equatorial; C6 on C7 axial; C8 on C7 equatorial; C17 on C18 equatorial; N21 on C20 equatorial", "delta_e_kj_per_mol": 7.04}

## Nc1cccc2ccc(C=O)cc12

{"conformer": "1", "shape": "H14-N1-C2-C3 -15°; C8-C9-C10-O11 2°", "delta_e_kj_per_mol": 0.00}
{"conformer": "2", "shape": "H14-N1-C2-C3 -18°; C8-C9-C10-O11 179°", "delta_e_kj_per_mol": 2.24}

## CCCN[C@H]1CC[C@]23OCCC[C@@H]2CC[C@H]3SC1

{"conformer": "1", "shape": "C1-C2-C3-N4 -63°; C2-C3-N4-C5 -178°; C3-N4-C5-C6 157°; C7 on C8 axial; C16 on C8 equatorial; C14 on C13 equatorial", "delta_e_kj_per_mol": 0.00}
{"conformer": "2", "shape": "C1-C2-C3-N4 -178°; C2-C3-N4-C5 -78°; C3-N4-C5-C6 165°; C7 on C8 axial; C16 on C8 equatorial; C14 on C13 equatorial", "delta_e_kj_per_mol": 2.16}
{"conformer": "3", "shape": "C1-C2-C3-N4 65°; C2-C3-N4-C5 -180°; C3-N4-C5-C6 82°; C7 on C8 axial; C16 on C8 equatorial; C14 on C13 equatorial", "delta_e_kj_per_mol": 2.49}
{"conformer": "4", "shape": "C1-C2-C3-N4 56°; C2-C3-N4-C5 50°; C3-N4-C5-C6 69°; C7 on C8 axial; C16 on C8 equatorial; C14 on C13 equatorial", "delta_e_kj_per_mol": 3.74}
{"conformer": "5", "shape": "C1-C2-C3-N4 -62°; C2-C3-N4-C5 178°; C3-N4-C5-C6 73°; C7 on C8 axial; C16 on C8 equatorial; C14 on C13 equatorial", "delta_e_kj_per_mol": 4.10}

## CCCN[C@H]1CC[C@@]23OCCC[C@H]2CC[C@H]3SC1

{"conformer": "1", "shape": "C1-C2-C3-N4 -63°; C2-C3-N4-C5 -175°; C3-N4-C5-C6 172°; C7 on C8 axial; C16 on C8 equatorial; C14 on C13 equatorial", "delta_e_kj_per_mol": 0.00}
{"conformer": "2", "shape": "C1-C2-C3-N4 63°; C2-C3-N4-C5 176°; C3-N4-C5-C6 78°; C7 on C8 axial; C16 on C8 equatorial; C14 on C13 equatorial", "delta_e_kj_per_mol": 2.09}
{"conformer": "3", "shape": "C1-C2-C3-N4 -62°; C2-C3-N4-C5 -169°; C3-N4-C5-C6 171°; C7 on C8 axial; C16 on C8 equatorial; C14 on C13 equatorial", "delta_e_kj_per_mol": 2.19}
{"conformer": "4", "shape": "C1-C2-C3-N4 -57°; C2-C3-N4-C5 -55°; C3-N4-C5-C6 174°; C7 on C8 axial; C16 on C8 equatorial; C14 on C13 equatorial", "delta_e_kj_per_mol": 3.85}
{"conformer": "5", "shape": "C1-C2-C3-N4 61°; C2-C3-N4-C5 103°; C3-N4-C5-C6 169°; C7 on C8 axial; C16 on C8 equatorial; C14 on C13 equatorial", "delta_e_kj_per_mol": 7.87}

## NNc1c(NO)cc(C=O)c(C(N)=O)c1S(N)(=O)=O

{"conformer": "1", "shape": "H20-N1-N2-C3 -158°; N1-N2-C3-C4 52°; C3-C4-N5-O6 -165°; C4-N5-O6-H24 -118°; C7-C8-C9-O10 8°; hydrogen bond N2-H···O18 1.83 Å; hydrogen bond N17-H···O14 2.00 Å", "delta_e_kj_per_mol": 0.00}
{"conformer": "2", "shape": "H20-N1-N2-C3 -84°; N1-N2-C3-C4 -56°; C3-C4-N5-O6 165°; C4-N5-O6-H24 123°; C7-C8-C9-O10 152°; hydrogen bond N2-H···O18 1.91 Å; hydrogen bond N13-H···O10 1.95 Å; hydrogen bond N17-H···O14 1.97 Å", "delta_e_kj_per_mol": 6.87}
{"conformer": "3", "shape": "H20-N1-N2-C3 -160°; N1-N2-C3-C4 75°; C3-C4-N5-O6 149°; C4-N5-O6-H24 128°; C7-C8-C9-O10 -151°; hydrogen bond N2-H···O19 2.13 Å; hydrogen bond N13-H···O10 1.95 Å; hydrogen bond N17-H···O14 1.99 Å", "delta_e_kj_per_mol": 15.48}
{"conformer": "4", "shape": "H20-N1-N2-C3 -72°; N1-N2-C3-C4 66°; C3-C4-N5-O6 62°; C4-N5-O6-H24 -70°; C7-C8-C9-O10 6°; hydrogen bond N2-H···O19 1.91 Å; hydrogen bond N17-H···O14 2.08 Å", "delta_e_kj_per_mol": 16.97}
{"conformer": "5", "shape": "H20-N1-N2-C3 71°; N1-N2-C3-C4 -80°; C3-C4-N5-O6 -155°; C4-N5-O6-H24 -124°; C7-C8-C9-O10 -9°; hydrogen bond N2-H···O19 2.11 Å", "delta_e_kj_per_mol": 24.23}

## O=C1C[C@H](Br)CCN1F

{"conformer": "1", "shape": "differs in other angles", "delta_e_kj_per_mol": 0.00}
{"conformer": "2", "shape": "differs in other angles", "delta_e_kj_per_mol": 1.28}
{"conformer": "3", "shape": "differs in other angles", "delta_e_kj_per_mol": 23.54}